## (AlN2H3)2 clusters (±0.05 eV), computed

isomer: A, B, C, D, E, F, G
shape: flat, long, long, flat, flat, flattened, flat
neighbours per atom: 2.0, 2.0, 2.0, 1.8, 2.0, 2.3, 1.8
relative energy (eV): 0.0, 1.8, 2.1, 2.3, 2.4, 2.5, 2.6

Isomer A (Å):
H (2.76, -0.57, 0.86); N (-1.38, -0.67, 1.26); H (-3.59, 2.69, 0.20); Al (-1.90, 0.95, 0.69); H (2.01, -1.91, 1.45); H (-4.34, 1.34, 0.79); N (-3.45, 1.75, 0.54); Al (0.32, -0.19, 0.92); H (0.25, 2.25, -0.00); H (-1.83, -1.48, 1.62); N (1.88, -0.98, 1.10); N (-0.20, 1.43, 0.35)

Neighbours:
Al: 2 with 3 N
H: 6 with 1 N
N: 2 with 2 Al and 1 H, 2 with 1 Al and 2 H

Isomer B (Å):
12
Al2H6N4
H       1.898     -2.416      1.024
N      -1.333     -0.899     -1.178
H      -3.044      2.492     -0.925
Al     -1.459      0.659     -0.414
H       0.849      0.981      0.793
H      -2.052      2.954      0.308
N      -2.281      2.214     -0.332
Al      0.003     -1.320     -0.147
H      -0.191      0.354      1.859
H       1.304     -3.424     -0.137
N       1.207     -2.524      0.302
N       0.032      0.385      0.870

Neighbours:
Al: 2 with 3 N
H: 6 with 1 N
N: 2 with 1 Al and 2 H, 1 with 2 Al, 1 with 2 Al and 2 H

Isomer C (Å):
12
Al2H6N4
H       0.346      0.620     -1.848
N       0.094     -0.068     -1.149
H      -3.999     -0.062     -0.504
Al      0.964      0.315      0.670
H      -1.064      0.598      2.202
N      -0.757      0.411      1.264
N       2.524      0.440      1.256
N      -3.118     -0.125     -0.986
H       0.381     -0.960     -1.534
H      -3.273     -0.319     -1.960
H       3.424      0.373      0.808
Al     -1.545      0.076     -0.250

Neighbours:
Al: 2 with 3 N
H: 6 with 1 N
N: 1 with 2 Al and 2 H, 1 with 2 Al and 1 H, 1 with 1 Al and 1 H, 1 with 1 Al and 2 H

* * *

## (CsF)6 clusters (±0.5 kcal/mol)

| isomer | shape | neighbours per atom | relative energy (kcal/mol) |
| --- | --- | --- | --- |
| A | compact | 3.3 | 0 |
| B | compact | 3.0 | 4 |
| C | compact | 3.0 | 5 |
| D | compact | 3.3 | 13 |

Isomer A (Å):
atom,x,y,z
Cs,0.660,-2.512,1.219
Cs,-1.437,-4.072,-1.952
F,-3.161,-2.019,-1.647
Cs,2.803,-0.464,-1.629
Cs,-1.276,0.034,-1.814
F,2.546,-0.459,1.056
F,1.022,1.538,-1.325
F,-1.642,-4.013,0.737
Cs,0.822,1.593,1.364
F,-1.202,-0.308,1.057
Cs,-3.420,-2.006,1.038
F,0.589,-2.169,-1.650

Neighbours:
Cs: 4 with 3 F, 2 with 4 F
F: 4 with 3 Cs, 2 with 4 Cs

Isomer B (Å):
Cs (-2.28, -0.94, 5.24); F (0.31, -1.72, 5.76); Cs (1.55, 0.01, 4.07); F (1.98, 2.39, 5.29); Cs (-1.83, 1.94, 9.14); F (-2.27, -0.44, 7.91); F (-1.00, 1.01, 3.85); Cs (-0.47, 3.53, 4.73); F (-0.61, 3.68, 7.44); Cs (0.17, -1.59, 8.47); F (0.72, 0.92, 9.33); Cs (1.98, 2.90, 7.96)

Neighbours:
Cs: 6 with 3 F
F: 6 with 3 Cs

Isomer C (Å):
F (-0.87, 1.20, 3.05); Cs (-0.72, 2.34, 0.56); Cs (-2.07, -1.22, 2.98); Cs (1.96, 0.67, -2.06); Cs (0.49, -2.99, 0.32); Cs (-1.83, -0.92, -2.33); F (1.79, 1.20, 0.60); F (0.76, -1.76, -2.11); Cs (1.73, 0.36, 3.19); F (0.54, -2.05, 2.88); F (-1.95, -1.68, 0.29); F (-0.65, 1.49, -2.04)

Neighbours:
Cs: 6 with 3 F
F: 6 with 3 Cs

* * *

## (KF)2 clusters (±0.5 kcal/mol)

isomer,shape,neighbours per atom,relative energy (kcal/mol)
A,flat,2.0,0
B,straight,1.5,27

Isomer A (Å):
K (-0.28, 0.26, 0.71); F (-0.34, 2.36, -0.36); F (0.94, -0.48, -1.17); K (0.89, 1.62, -2.23)

Neighbours:
F: 2 with 2 K
K: 2 with 2 F

Isomer B (Å):
4
K2F2
K      -0.105      0.040     -0.143
F       0.418      1.747     -1.888
F      -0.306     -1.198      1.734
K       1.026      3.396     -3.249

Neighbours:
F: 1 with 2 K, 1 with 1 K
K: 1 with 2 F, 1 with 1 F

* * *

## (LiI)3 clusters (±0.5 kcal/mol)

isomer  shape     neighbours per atom  relative energy (kcal/mol)
A       flat      2.0                  0
B       compact   2.7                  5
C       straight  1.7                  42
D       flat      2.7                  141

Isomer A (Å):
atom,x,y,z
I,-2.150,4.049,0.923
I,-3.381,0.075,3.558
Li,-3.238,2.437,2.586
I,0.173,-0.234,0.159
Li,-0.615,2.198,0.049
Li,-1.525,-0.750,2.002

Neighbours:
I: 3 with 2 Li
Li: 3 with 2 I

Isomer B (Å):
atom,x,y,z
I,-1.584,-1.269,1.027
I,-0.894,1.275,-2.063
Li,-2.273,-0.749,-1.370
Li,-1.174,1.531,0.751
I,1.270,1.851,1.547
Li,0.709,-0.048,-0.123

Neighbours:
I: 2 with 3 Li, 1 with 2 Li
Li: 2 with 3 I, 1 with 2 I

Isomer C (Å):
Li 0.046 -0.004 0.501
I 0.002 -0.078 2.940
Li 0.042 -0.005 5.565
I -0.014 0.030 8.039
Li 0.020 -0.011 10.676
I -0.024 0.004 13.125

Neighbours:
I: 2 with 2 Li, 1 with 1 Li
Li: 2 with 2 I, 1 with 1 I

* * *

## (SiC2)3 clusters (machine-learned potential, ±0.5 kcal/mol)

| isomer | shape | neighbours per atom | relative energy (kcal/mol) |
| --- | --- | --- | --- |
| A | flat | 2.7 | 0 |
| B | flattened | 2.4 | 12 |
| C | flattened | 2.2 | 17 |
| D | long | 2.7 | 19 |
| E | flattened | 2.2 | 20 |
| F | compact | 2.2 | 22 |
| G | long | 2.2 | 22 |

Isomer A (Å):
Si -2.295 0.446 0.066
C 1.887 0.817 0.077
C -0.712 0.174 -0.810
C 0.797 1.096 0.874
C 1.698 0.196 -1.210
C 0.427 -0.119 -1.643
Si 2.370 1.603 1.656
Si 1.706 -0.582 -2.865
C -0.530 0.767 0.421

Neighbours:
C: 6 with 2 C and 1 Si
Si: 3 with 2 C

Isomer B (Å):
C -0.342 0.375 1.509
Si -2.051 2.736 0.137
C 1.613 0.645 -1.045
Si -0.251 -1.277 2.250
C 0.951 -0.122 1.483
Si 2.440 0.624 0.622
C 0.516 1.238 -1.024
C -0.651 1.776 -0.504
C -0.966 1.445 0.820

Neighbours:
C: 3 with 2 C and 1 Si, 1 with 1 C and 1 Si, 1 with 1 C and 2 Si, 1 with 2 C
Si: 3 with 2 C

Isomer C (Å):
Si (-1.63, 0.11, 0.74); Si (0.10, 0.38, 2.40); C (2.02, -0.58, -0.81); C (1.44, -1.02, 0.33); C (0.50, 1.27, -0.74); C (1.59, 0.72, -1.31); Si (2.98, -0.00, -2.23); C (-0.57, 1.30, -0.08); C (0.80, -0.94, 1.42)

Neighbours:
C: 2 with 2 C and 1 Si, 2 with 2 C, 2 with 1 C and 1 Si
Si: 2 with 1 C and 1 Si, 1 with 2 C

* * *

## (ZnSe)6 clusters (±0.05 eV)

isomer	shape	neighbours per atom	relative energy (eV)
A	round	3.0	0.0
B	round	2.7	0.6
C	round	2.7	0.8
D	compact	2.7	0.9
E	compact	2.5	1.3
F	long	2.3	1.4

Isomer A (Å):
12
Zn6Se6
Se     -2.658      0.694      0.499
Zn     -0.746      1.158     -0.836
Se      1.075      1.605      0.840
Zn     -0.576      0.203      1.820
Zn     -2.235     -1.646      0.471
Se     -1.532     -3.348     -1.034
Zn      1.781     -0.101     -0.659
Zn      0.292     -2.903      0.640
Se     -0.860     -2.046      2.536
Se      0.410      0.304     -2.730
Zn      0.116     -1.944     -2.015
Se      2.201     -2.440     -0.697

Neighbours:
Se: 6 with 3 Zn
Zn: 6 with 3 Se

Isomer B (Å):
Zn (-1.23, -0.86, -1.10); Se (1.75, 1.48, 1.42); Zn (-0.26, 0.40, 1.61); Se (1.84, -2.74, 2.19); Se (3.31, -0.65, -1.27); Zn (2.57, -0.84, 1.08); Se (-0.52, 1.04, -2.20); Se (-1.99, -1.05, 1.26); Zn (1.59, -2.12, -1.61); Zn (-0.12, -2.65, 0.97); Se (-0.42, -3.18, -1.43); Zn (1.44, 0.95, -0.98)

Neighbours:
Se: 4 with 3 Zn, 2 with 2 Zn
Zn: 4 with 3 Se, 2 with 2 Se

Isomer C (Å):
Se -2.934 0.971 0.120
Zn -0.725 0.791 -0.633
Se 1.440 0.947 0.498
Zn 1.023 -1.237 1.403
Zn -2.938 -1.204 -0.364
Se -2.389 -3.440 -0.747
Zn 1.682 -0.587 -1.331
Zn -1.008 -3.235 1.158
Se -0.176 -2.358 3.052
Se -0.204 -0.324 -2.821
Zn -0.382 -2.416 -1.700
Se 1.651 -2.869 -0.506

Neighbours:
Se: 4 with 3 Zn, 2 with 2 Zn
Zn: 4 with 3 Se, 2 with 2 Se